## Calculated enthalpies of isomers (isolated molecules, 298.15 K)

### C11H15N (±0.2 kcal/mol)

isomer,enthalpy above the lowest of these (kcal/mol)
C#CC[C@H]1C=C[C@H](N(C)C)C=C1,0.0
C#CC[C@H]1C=C[C@@H](N(C)C)C=C1,0.0

### C8H16O3S (±0.2 kcal/mol)

isomer,enthalpy above the lowest of these (kcal/mol)
C[S@@](=O)[C@H](O)[C@@H](O)CC1CCC1,0.0
C[S@@](=O)[C@H](O)[C@H](O)CC1CCC1,0.3
C[S@@](=O)[C@@H](O)[C@H](O)CC1CCC1,1.1
C[S@@](=O)[C@@H](O)[C@@H](O)CC1CCC1,1.7

### C6H5NS (±0.4 kcal/mol)

isomer,enthalpy above the lowest of these (kcal/mol)
c1cc2c(cn1)SC2,0.0
C#Cc1nc(C)cs1,16.5
C#Cc1[nH]ccc1S,20.1

### C9H8N2O5 (±0.3 kcal/mol)

isomer,enthalpy above the lowest of these (kcal/mol)
O=[N+]([O-])CO/C=C\c1ccc([N+](=O)[O-])cc1,0.0
O=[N+]([O-])CO/C=C/c1ccc([N+](=O)[O-])cc1,0.2

### C5H6ClN (±0.17 kcal/mol)

isomer,enthalpy above the lowest of these (kcal/mol)
CC#C[C@@H]1N[C@H]1Cl,0.0
CC#C[C@@H]1N[C@@H]1Cl,0.6

### C9H12F2O (±0.2 kcal/mol)

isomer,enthalpy above the lowest of these (kcal/mol)
CC(=O)C/C=C(/C(F)F)C1CC1,0.0
CC(=O)C/C=C(\C(F)F)C1CC1,0.8

### C12H16O (±0.2 kcal/mol)

isomer,enthalpy above the lowest of these (kcal/mol)
C[C@@H]1C[C@H](Cc2ccccc2)CO1,0.0
C[C@@H]1C[C@@H](Cc2ccccc2)CO1,0.2

### C9H20O3 (±0.5 kcal/mol)

isomer,enthalpy above the lowest of these (kcal/mol)
COC(CO)(CC(C)(C)C)OC,0.0
COC(CCO)(CC(C)C)OC,0.5
COC(CC(C)(C)C)(OC)OC,0.8
COCCOCOCC(C)(C)C,7.0
COCC(CC(C)C)(OC)OC,10.1
COCC(OC)(OC)C(C)(C)C,14.2